## Calculated tautomers (isolated molecules, 298.15 K, from a machine-learned potential, ±1.2 kJ/mol)

tautomer A: tautomer B; ΔH (A to B) (kJ/mol); ΔG (A to B) (kJ/mol); B at equilibrium (%)
O=C1CCC1S: OC1CCC1=S; 46; 51; <1
O=C1CCC1S: OC1CC=C1S; 66; 68; <1
O=C1CCC1S: OC1=CCC1S; 54; 58; <1
O=C1CCC1S: OC1=C(S)CC1; 42; 45; <1